# Calculated dissociation curves of CC[C@@H](S)Br and methane, C, Br···C (gas phase, molecules kept rigid in the shapes that they have in contact, zero with the same shapes far apart, from a machine-learned potential, ±0.1 kcal/mol)

distance (Å)	interaction energy (kcal/mol)
3.78	-1.0
3.98	-1.6
4.18	-1.8
4.38	-1.7
4.58	-1.5
4.88	-1.2
5.18	-0.9
5.68	-0.5
6.18	-0.3
7.18	-0.1
8.18	-0.1
10.18	0.0